Bond dissociation enthalpies (calculated, gas phase, 298.15 K, from a machine-learned potential, ±0.02 eV)

**CCC1CCCOC1**

bond  radicals formed                        bond dissociation enthalpy (eV)
C-C   ethyl radical, [CH2]C + [CH]1CCCOC1    3.860
C-C   methyl radical, [CH3] + [CH2]C1CCCOC1  3.865
C-H   CCC1[CH]OCCC1 + hydrogen atom, [H]     4.163
C-H   CCC1CC[CH]OC1 + hydrogen atom, [H]     4.163
C-H   C[CH]C1CCCOC1 + hydrogen atom, [H]     4.270
C-H   CC[C]1CCCOC1 + hydrogen atom, [H]      4.280
C-H   CCC1[CH]CCOC1 + hydrogen atom, [H]     4.296
C-H   CCC1C[CH]COC1 + hydrogen atom, [H]     4.345
C-H   [CH2]CC1CCCOC1 + hydrogen atom, [H]    4.377

**CCC1CCCS1**

bond  radicals formed                       bond dissociation enthalpy (eV)
C-C   ethyl radical, [CH2]C + [CH]1CCCS1    3.509
C-C   methyl radical, [CH3] + [CH2]C1CCCS1  3.862
C-H   CC[C]1CCCS1 + hydrogen atom, [H]      3.948
C-H   CCC1CC[CH]S1 + hydrogen atom, [H]     3.959
C-H   C[CH]C1CCCS1 + hydrogen atom, [H]     4.240
C-H   CCC1C[CH]CS1 + hydrogen atom, [H]     4.272
C-H   CCC1[CH]CCS1 + hydrogen atom, [H]     4.281
C-H   [CH2]CC1CCCS1 + hydrogen atom, [H]    4.412

**CCC1CCCSC1**

bond  radicals formed                        bond dissociation enthalpy (eV)
C-C   ethyl radical, [CH2]C + [CH]1CCCSC1    3.767
C-C   methyl radical, [CH3] + [CH2]C1CCCSC1  3.872
C-H   CCC1CC[CH]SC1 + hydrogen atom, [H]     4.045
C-H   CCC1[CH]SCCC1 + hydrogen atom, [H]     4.049
C-H   CC[C]1CCCSC1 + hydrogen atom, [H]      4.182
C-H   CCC1C[CH]CSC1 + hydrogen atom, [H]     4.250
C-H   C[CH]C1CCCSC1 + hydrogen atom, [H]     4.268
C-H   CCC1[CH]CCSC1 + hydrogen atom, [H]     4.298
C-H   [CH2]CC1CCCSC1 + hydrogen atom, [H]    4.371